Calculated positions (Å), relaxed molecules. Atoms in the order of the SMILES, hydrogens last

COC(=O)CC[C@H](F)Cl:

C1: at (2.755, 0.862, 1.022)
O2: at (1.353, 1.146, 0.937)
C3: at (0.683, 0.384, 0.065)
O4: at (1.201, -0.473, -0.609)
C5: at (-0.779, 0.743, 0.043)
C6: at (-1.585, -0.102, -0.928)
C7: at (-1.648, -1.568, -0.577)
F8: at (-2.414, -2.210, -1.508)
Cl9: at (-2.398, -1.823, 1.020)
H10: at (2.912, -0.165, 1.338)
H11: at (3.147, 1.555, 1.756)
H12: at (3.230, 1.014, 0.056)
H13: at (-0.855, 1.797, -0.224)
H14: at (-1.165, 0.656, 1.058)
H15: at (-2.609, 0.270, -0.979)
H16: at (-1.151, -0.043, -1.926)
H17: at (-0.675, -2.044, -0.543)

CP(C)/C(=C/Cl)C1CC1:

C1: at (-1.891, 0.263, 1.059)
P2: at (-0.105, 0.706, 1.036)
C3: at (-0.262, 2.520, 0.833)
C4: at (0.316, 0.137, -0.649)
C5: at (0.422, 1.001, -1.663)
Cl6: at (0.903, 0.539, -3.266)
C7: at (0.596, -1.309, -0.828)
C8: at (1.787, -1.933, -0.136)
C9: at (0.403, -2.317, 0.278)
H10: at (-2.421, 0.717, 0.221)
H11: at (-2.005, -0.818, 1.005)
H12: at (-2.329, 0.608, 1.995)
H13: at (-0.961, 2.803, 0.045)
H14: at (-0.626, 2.921, 1.778)
H15: at (0.713, 2.964, 0.634)
H16: at (0.235, 2.060, -1.587)
H17: at (0.410, -1.674, -1.827)
H18: at (2.340, -1.299, 0.541)
H19: at (2.378, -2.635, -0.705)
H20: at (0.071, -1.964, 1.243)
H21: at (0.029, -3.288, -0.008)